Computed geometry (gas phase, Å, at the energy minimum)

39
C13H22N2OS
H -1.11 -5.44 -0.32
H 2.11 0.14 -1.41
H -0.60 2.76 1.99
H 4.58 2.61 -0.19
C 0.94 1.84 -0.85
N -1.45 -5.05 1.78
N -0.99 -2.92 0.78
H -0.68 0.25 1.77
H 0.89 3.53 1.45
C -1.97 -3.92 1.04
C -0.15 -0.79 -0.05
H -1.45 0.86 0.32
H -0.89 -0.10 -1.93
C -0.51 0.48 0.72
H -2.94 -3.51 1.28
H 0.77 -1.21 0.36
C -1.28 -1.79 0.09
H 1.45 1.21 1.18
H -1.04 2.09 -1.67
H -2.14 -5.40 2.43
C 0.58 1.55 0.62
C 0.06 -0.45 -1.53
H -1.75 3.48 0.05
H 3.43 2.14 1.07
C -0.23 2.73 -1.31
S 2.40 2.94 -0.98
C -1.90 -5.24 0.38
C 3.65 2.09 0.00
H 3.76 1.05 -0.30
H -0.07 -3.07 1.16
H -0.41 4.58 -0.17
H 1.25 0.89 -2.74
H 0.07 3.37 -2.15
O -2.40 -1.58 -0.36
C 0.06 2.90 1.14
H -2.83 -5.77 0.21
H 0.32 -1.35 -2.09
C 1.16 0.59 -1.69
C -0.67 3.53 -0.07

Structure: CS[C@]12CCC[C@H]1C[C@@H](C(=O)N[C@H]1CN1)CC2

36
C12H22OS
H -0.45 0.90 4.17
O 0.85 0.84 -0.07
H -1.33 -1.58 0.28
H 1.25 0.76 2.40
C -0.72 1.19 3.16
H 0.98 -1.02 0.81
H -0.14 -2.82 -1.56
C -1.30 0.51 0.90
C 1.29 -1.20 -1.29
H 1.50 -3.19 -2.10
C -2.55 2.00 -1.13
C 2.80 -1.06 -1.08
H -2.53 1.20 -1.87
H -0.83 -0.86 2.50
C 0.58 -0.56 -0.10
H -1.63 2.56 -1.17
H 0.94 2.49 2.49
C 0.90 -0.53 -2.61
H 3.34 -1.51 -1.91
C 0.48 1.52 2.28
S -2.86 1.36 0.52
H 1.13 0.54 -2.58
C -0.05 1.44 0.84
H -1.39 2.05 3.22
H -0.16 -0.65 -2.83
H 3.11 -1.56 -0.16
H -3.38 2.66 -1.36
H -1.35 -0.43 -1.06
C -1.40 0.07 2.38
C -0.95 -0.62 -0.06
C 0.92 -2.68 -1.33
H -2.42 -0.13 2.68
H 1.13 -3.16 -0.38
H 1.46 -0.98 -3.43
H -0.29 2.43 0.46
H 3.08 -0.01 -1.01

Structure: CS[C@]12CCC[C@H]1O[C@H](C(C)(C)C)C2

36
C12H22OS
H -3.13 1.87 -1.56
O 0.74 0.64 -1.10
C -0.32 0.01 -1.79
C 2.21 -0.26 2.23
H -1.75 1.95 -0.47
H 2.56 -1.26 1.96
H 3.75 -0.18 -0.03
H -1.79 0.64 -3.23
H 1.53 -1.09 -0.28
H 2.96 0.20 2.86
C 1.42 1.95 1.37
C -1.25 1.06 -2.37
H -0.69 1.93 -2.71
H -2.99 -0.07 0.29
H -0.34 -1.40 1.22
H -3.36 -2.67 -0.08
H 1.23 2.56 0.49
S -1.22 -2.50 -1.18
C -2.24 1.34 -1.24
C -1.16 -0.75 -0.71
C -2.53 -0.06 -0.70
H -2.01 -2.96 1.05
H -0.77 0.32 1.13
H 4.02 1.30 0.90
C 1.98 0.59 0.98
H 2.14 2.47 2.01
H 0.08 -0.68 -2.55
H 1.29 -0.37 2.81
C -0.35 -0.52 0.58
C 3.31 0.78 0.25
H -3.21 -0.57 -1.39
H 3.17 1.37 -0.66
H 0.50 1.86 1.94
H -2.47 -4.20 -0.13
C -2.38 -3.13 0.04
C 1.03 -0.16 0.05

Structure: CS[C@]12CCC[C@H]1O[C@@H](C(C)(C)C)C2

36
C12H22OS
H -0.28 1.71 1.25
C -1.14 -0.22 0.73
H 1.84 -1.42 -1.19
H 1.53 0.27 -3.09
H 3.81 1.70 -0.51
H 1.79 1.99 -2.78
C 0.04 0.75 0.84
O -0.36 0.06 -1.45
H -2.74 0.98 1.51
H 2.36 -0.87 0.40
C -1.55 0.05 -0.71
C 2.76 1.77 -0.24
H -4.38 -0.21 0.30
H 2.68 1.62 0.84
H 0.21 1.96 -0.96
H 0.85 0.38 1.45
H -2.55 -0.53 2.40
C -3.46 -0.78 0.39
H -3.72 -1.77 0.75
H -1.96 1.08 -0.70
H -2.37 -1.89 -1.17
H 0.59 -1.23 2.86
C 2.43 -0.67 -0.67
C 2.12 0.98 -2.51
C -2.49 -0.08 1.41
H -1.03 -1.87 3.23
H 0.28 -2.97 2.80
H -3.33 -0.55 -1.81
C -0.15 -1.99 2.61
H 3.17 0.88 -2.79
H 3.48 -0.77 -0.96
C -2.71 -0.88 -0.98
H 2.42 2.79 -0.46
C 1.94 0.74 -1.01
C 0.47 0.94 -0.66
S -0.55 -1.95 0.86

Structure: CS[C@]12CCC[C@@H]1O[C@H](C(C)(C)C)C2

36
C12H22OS
C -3.18 -0.61 0.32
H -0.83 1.26 0.65
C -0.56 0.78 -0.30
H -3.41 -0.79 -0.73
H -1.16 1.23 -1.09
H 1.47 2.38 0.94
C -1.97 -2.77 0.56
H -3.16 0.47 0.48
H -0.26 2.06 -2.93
H 3.92 1.39 -0.52
C -0.76 -0.76 -0.24
H -1.02 -3.25 0.80
H 3.32 -0.82 1.18
H -1.00 -1.12 -1.24
C 0.95 0.88 -0.50
H -2.74 -3.17 1.22
C 1.36 -0.26 0.43
H -1.49 0.14 2.36
H 1.36 2.78 -2.75
H 3.17 -0.83 -0.58
C -1.53 -0.93 2.17
H -3.99 -1.02 0.92
S 1.38 0.42 -2.22
C 1.87 1.97 0.01
C 3.21 1.20 0.28
O 0.52 -1.34 0.11
H 2.01 2.80 -0.68
H -0.57 -1.37 2.46
C -1.85 -1.26 0.72
H 1.11 0.10 1.45
H 3.66 1.53 1.21
C 0.81 1.90 -3.07
C 2.86 -0.32 0.33
H 1.01 1.74 -4.13
H -2.29 -1.35 2.82
H -2.23 -3.03 -0.47

Structure: CS[C@]12CCC[C@@H]1O[C@@H](C(C)(C)C)C2

39
C12H17N5O3S2
S 0.94 -0.51 -3.12
C 0.99 0.35 -1.53
H -1.56 -0.05 -4.46
O -0.13 3.20 3.72
H -3.13 1.47 -0.32
C -0.49 2.25 3.09
N 1.44 0.41 0.82
H 2.63 -1.94 -1.31
H -1.26 -1.10 -0.13
H -0.66 -3.49 -0.54
C 1.12 -2.51 0.11
C -0.90 -1.47 -1.10
H 0.44 0.49 0.97
C 1.58 1.08 3.16
H 1.01 1.42 -1.65
C -0.01 -2.69 -0.89
H 2.89 0.39 -0.62
C -0.33 -0.27 -1.84
C 2.26 0.63 1.87
N -2.86 1.81 0.60
H -1.79 -1.78 -1.65
S -1.58 0.94 -2.29
H 1.93 2.07 3.44
C -2.33 0.12 -3.70
H -2.80 -0.82 -3.42
C 1.94 -0.12 -0.44
O 3.47 0.50 1.84
H 0.71 -2.13 1.06
H 1.54 -3.49 0.34
O 0.16 1.08 2.97
N -2.80 2.96 2.35
H 0.40 -3.00 -1.85
C 2.26 -1.61 -0.34
N -3.54 2.69 1.30
H -3.08 0.79 -4.10
H 1.83 0.37 3.95
H 3.08 -1.69 0.37
C -1.69 2.21 2.22
N -1.70 1.47 1.11

Structure: CS[C@]12CCCC[C@H](NC(=O)COC(=O)c3nn[nH]n3)[C@H]1S2